Conformers, calculated (gas phase, atoms numbered as in the SMILES, hydrogens last, machine-learned potential, ±0.1 kcal/mol)

Clc1ccc([C@@H]2O[C@@H]2c2ccc(Cl)cc2)cc1:

conformer: shape | relative energy (kcal/mol)
1: C4-C5-C6-O7 -8°; O7-C8-C9-C10 7° | 0.00
2: C4-C5-C6-O7 -14°; O7-C8-C9-C10 2° | 0.00
3: C4-C5-C6-O7 -27°; O7-C8-C9-C10 -8° | 0.07

FC(F)(F)[C@H]1O[C@@H]1CCl:

1: F1-C2-C5-O6 76°; O6-C7-C8-Cl9 -160° | 0.00
2: F1-C2-C5-O6 -44°; O6-C7-C8-Cl9 82° | 0.47

13
FC(F)(F)[C@H]1O[C@@H]1CCl conformer 1, 0.00 kcal/mol
F -2.7596 0.8891 -0.6772
C -1.6809 0.1526 -0.9495
F -1.3388 0.3899 -2.2189
F -2.0255 -1.1279 -0.8457
C -0.5416 0.5130 -0.0384
O -0.6454 0.0149 1.2853
C 0.3823 -0.5082 0.4366
C 1.7757 -0.1300 0.8289
Cl 2.8589 -0.3464 -0.5676
H -0.2166 1.5418 -0.1408
H 0.2279 -1.5325 0.1207
H 2.1429 -0.7660 1.6286
H 1.8207 0.9098 1.1378

13
FC(F)(F)[C@H]1O[C@@H]1CCl conformer 2, 0.47 kcal/mol
F 0.2756 2.4545 0.1535
C 0.1054 1.7214 -0.9419
F -1.1199 1.9674 -1.4204
F 0.9850 2.1365 -1.8540
C 0.2585 0.2498 -0.6773
O 1.3581 -0.1175 0.1314
C 0.0430 -0.2907 0.6630
C -0.4231 -1.7000 0.8220
Cl 0.2057 -2.3950 2.3358
H 0.0827 -0.3617 -1.5549
H -0.2008 0.3944 1.4655
H -0.0626 -2.3165 0.0040
H -1.5075 -1.7425 0.8733

FC(F)(F)[C@H]1O[C@H]1c1ccco1:

1: F1-C2-C5-O6 90°; O6-C7-C8-C9 1° | 0.00
2: F1-C2-C5-O6 -151°; O6-C7-C8-C9 103° | 0.62

17
FC(F)(F)[C@H]1O[C@H]1c1ccco1 conformer 1, 0.00 kcal/mol
F -2.0514 0.6656 -2.9082
C -1.0453 0.5143 -2.0381
F -0.9002 -0.7832 -1.8160
F 0.0642 0.9667 -2.6318
C -1.3225 1.3164 -0.7944
O -2.0313 0.6710 0.2461
C -0.6845 1.0664 0.5051
C 0.2801 -0.0029 0.7996
C 0.2039 -1.3533 0.8711
C 1.5029 -1.7976 1.2776
C 2.2561 -0.6821 1.4247
O 1.5247 0.4303 1.1436
H -1.6474 2.3232 -1.0314
H -0.5885 1.9347 1.1487
H -0.6639 -1.9484 0.6546
H 1.8260 -2.8100 1.4397
H 3.2771 -0.5112 1.7094

17
FC(F)(F)[C@H]1O[C@H]1c1ccco1 conformer 2, 0.62 kcal/mol
F 0.6760 -2.1492 1.5521
C -0.3585 -1.3609 1.8809
F 0.1175 -0.1782 2.2347
F -0.9403 -1.9042 2.9550
C -1.3500 -1.3016 0.7464
O -2.1061 -0.1166 0.6407
C -1.2084 -0.4570 -0.4391
C -0.0680 0.4201 -0.7263
C 1.2663 0.3747 -0.4819
C 1.8295 1.5197 -1.1278
C 0.7943 2.1638 -1.7181
O -0.3711 1.5065 -1.4945
H -1.9026 -2.2301 0.6575
H -1.7455 -0.7930 -1.3192
H 1.7848 -0.3757 0.0862
H 2.8615 1.8197 -1.1444
H 0.7209 3.0620 -2.3021

FC(F)(F)O[C@H]1O[C@H]1C1CC1:

1: F1-C2-O5-C6 62°; C2-O5-C6-O7 93°; O7-C8-C9-C10 -98° | 0.00
2: F1-C2-O5-C6 66°; C2-O5-C6-O7 94°; O7-C8-C9-C10 -55° | 0.42
3: F1-C2-O5-C6 179°; C2-O5-C6-O7 -167°; O7-C8-C9-C10 -54° | 1.09
4: F1-C2-O5-C6 61°; C2-O5-C6-O7 92°; O7-C8-C9-C10 40° | 2.24

18
FC(F)(F)O[C@H]1O[C@H]1C1CC1 conformer 1, 0.00 kcal/mol
F -0.8549 -2.4899 -2.7749
C 0.0531 -2.4835 -1.7931
F -0.3129 -3.4181 -0.9211
F 1.2226 -2.8114 -2.3060
O 0.1743 -1.2662 -1.2260
C -0.9880 -0.7864 -0.6035
O -1.1191 -1.0639 0.7590
C -0.8078 0.2943 0.3497
C 0.5258 0.8209 0.7096
C 0.6316 1.6776 1.9406
C 0.7455 2.3047 0.5832
H -1.8757 -0.9103 -1.2101
H -1.6348 0.9842 0.4882
H 1.3566 0.1720 0.4811
H 1.5253 1.5829 2.5364
H -0.2746 1.8535 2.5008
H -0.0833 2.9040 0.2361
H 1.7159 2.6359 0.2500

18
FC(F)(F)O[C@H]1O[C@H]1C1CC1 conformer 2, 0.42 kcal/mol
F 3.2909 0.7554 -1.4812
C 2.1521 0.1049 -1.7430
F 2.4537 -1.0659 -2.2675
F 1.4937 0.8269 -2.6466
O 1.4262 -0.1113 -0.6280
C 0.9313 1.0485 -0.0191
O -0.3670 1.4312 -0.3729
C -0.1417 0.8838 0.9485
C -0.7746 -0.4264 1.2529
C -2.2612 -0.5636 1.0528
C -1.3050 -1.2996 0.1598
H 1.6625 1.8445 0.0405
H -0.2099 1.6300 1.7333
H -0.3554 -0.9170 2.1211
H -2.7759 0.2842 0.6255
H -2.8186 -1.1223 1.7880
H -1.2038 -2.3660 0.2859
H -1.1971 -0.9371 -0.8500

18
FC(F)(F)O[C@H]1O[C@H]1C1CC1 conformer 3, 1.09 kcal/mol
F -1.7724 -2.7031 1.0188
C -0.9643 -2.3410 0.0428
F -1.0705 -3.2346 -0.9480
F 0.2953 -2.4100 0.4848
O -1.3049 -1.1033 -0.3478
C -0.5022 -0.5667 -1.3746
O -0.6994 0.7925 -1.5411
C 0.5883 0.3469 -1.0418
C 0.9418 0.7330 0.3478
C 0.8851 2.1898 0.7249
C -0.1010 1.2182 1.3062
H -0.5121 -1.1758 -2.2702
H 1.3806 0.4476 -1.7762
H 1.7596 0.1554 0.7570
H 0.5133 2.8719 -0.0251
H 1.6668 2.5780 1.3585
H 0.0109 0.9336 2.3407
H -1.1148 1.2676 0.9432

18
FC(F)(F)O[C@H]1O[C@H]1C1CC1 conformer 4, 2.24 kcal/mol
F -0.1868 -2.6482 -2.1950
C -0.5146 -1.3536 -2.1451
F 0.2225 -0.7301 -3.0585
F -1.7878 -1.2330 -2.4672
O -0.3510 -0.8377 -0.9090
C 0.9650 -0.8764 -0.4198
O 1.7609 0.2427 -0.6548
C 1.3014 -0.0184 0.7040
C 0.4096 0.9691 1.3681
C -0.7053 1.6839 0.6628
C -1.0296 0.6458 1.6937
H 1.4338 -1.8400 -0.5756
H 2.0991 -0.3849 1.3408
H 0.9329 1.5525 2.1128
H -0.8474 2.7209 0.9236
H -0.8838 1.4375 -0.3699
H -1.4055 0.9667 2.6523
H -1.4134 -0.2969 1.3368